Bonds broken and formed (computed, isolated molecules, 298.15 K, bond dissociation enthalpies in kcal/mol, machine-learned potential, ±0.5 kcal/mol)

C=Cn1nnc(NO)n1 + hydrogen, [H][H] -> C=Cn1ncnn1 + hydroxylamine, NO
Broken: C-N in C=Cn1nnc(NO)n1 93.2, H-H in hydrogen, [H][H] 104.1
Formed: C-H in C=Cn1ncnn1 121.4, N-H in hydroxylamine, NO 84.8
ΔH = 197.3 - 206.2 = -8.9 kcal/mol

C=Cn1nnnc1C + hydrogen bromide, Br -> bromomethane, CBr + C=Cn1cnnn1
Broken: C-C in C=Cn1nnnc1C 115.3, Br-H in hydrogen bromide, Br 87.2
Formed: C-Br in bromomethane, CBr 70.2, C-H in C=Cn1cnnn1 120.8
ΔH = 202.5 - 191.0 = 11.5 kcal/mol

C=Cn1nnnc1F + hydrogen sulfide, S -> Fc1nnnn1C=CS + hydrogen, [H][H]
Broken: C-H in C=Cn1nnnc1F 114.2, S-H in hydrogen sulfide, S 90.9
Formed: C-S in Fc1nnnn1C=CS 89.5, H-H in hydrogen, [H][H] 104.1
ΔH = 205.1 - 193.6 = 11.5 kcal/mol

CC(=O)C1(NC=O)CC1 + hydrogen fluoride, F -> fluoromethane, CF + O=CNC1(C=O)CC1
Broken: C-C in CC(=O)C1(NC=O)CC1 86.2, F-H in hydrogen fluoride, F 136.3
Formed: C-F in fluoromethane, CF 110.3, C-H in O=CNC1(C=O)CC1 91.8
ΔH = 222.5 - 202.1 = 20.4 kcal/mol

CC(=O)C1CCCN1C + hydrogen bromide, Br -> bromomethane, CBr + CN1CCCC1C=O
Broken: C-C in CC(=O)C1CCCN1C 84.3, Br-H in hydrogen bromide, Br 87.2
Formed: C-Br in bromomethane, CBr 70.2, C-H in CN1CCCC1C=O 89.2
ΔH = 171.5 - 159.4 = 12.1 kcal/mol